A distorted molecule, computed positions (Å) and forces (kcal/mol/Å, ±0.2). Atoms in the order of the SMILES, hydrogens last

COC(=O)/C=C/C=C/C#N:

Energy above the relaxed shape: 182.0 kcal/mol

atom x y z Fx Fy Fz
C1 -1.706 1.038 3.268 224.6 251.9 75.1
O2 -1.011 1.457 1.992 -15.0 -95.3 78.7
C3 -0.662 0.204 1.582 -13.7 14.1 -146.3
O4 -0.939 -0.915 1.905 1.2 10.4 48.7
C5 -0.203 0.400 0.129 -8.4 200.1 110.4
C6 0.249 -0.429 -0.640 88.9 -289.1 -137.1
C7 1.092 -0.472 -1.890 -140.0 442.8 222.1
C8 1.436 -1.204 -2.709 133.9 -230.6 -297.2
C9 2.062 -0.975 -4.096 -197.1 -73.6 494.9
N10 2.435 -0.818 -5.051 169.9 69.4 -430.5
H11 -2.492 0.626 3.170 -240.3 -112.8 -48.3
H12 -1.732 2.104 3.821 -19.2 -53.4 -29.7
H13 -1.156 0.511 3.995 34.6 -23.5 -0.8
H14 0.063 1.495 -0.160 -16.7 -37.6 15.5
H15 0.100 -1.692 -0.458 1.3 77.7 9.3
H16 1.204 0.813 -2.364 -2.3 -75.0 40.4
H17 1.252 -2.172 -2.444 -1.7 -75.5 -5.2

Bond to hydrogen, length, relaxed length, force on H away from its neighbour:
C1–H11 0.893 1.086 268.9
C1–H12 1.201 1.083 -60.6
C1–H13 1.053 1.087 29.3
C5–H14 1.163 1.082 -43.1
C6–H15 1.285 1.084 -75.2
C7–H16 1.374 1.083 -84.3
C8–H17 1.020 1.080 70.6